## Electron affinities of radicals (computed, isolated molecules, 298.15 K, machine-learned potential, ±0.7 kcal/mol)

radical,anion,electron affinity (kcal/mol)
CNC1(CNc2ncnnc2[O])CCCOCC1,CNC1(CNc2ncnnc2[O-])CCCOCC1,71.6
CNC1(C[N]c2ncnnc2O)CCCOCC1,CNC1(C[N-]c2ncnnc2O)CCCOCC1,76.8
CN(c1cccnc1)c1cnc2cc(CN)c(C([NH])=O)cc2c1,CN(c1cccnc1)c1cnc2cc(CN)c(C([NH-])=O)cc2c1,80.5